Bonds broken and formed, calculated (isolated molecules, 298.15 K, bond dissociation enthalpies in kcal/mol, ±0.6 kcal/mol)

C#Cc1cccc(CCSC)c1 + chlorine (ClCl) → C#Cc1cccc(CCl)c1 + CSCCl; broken C-C in C#Cc1cccc(CCSC)c1 70.4, Cl-Cl in chlorine (ClCl) 57.8; formed C-Cl in C#Cc1cccc(CCl)c1 71.5, C-Cl in CSCCl 76.0; ΔH 128.2 - 147.5 = -19.3 kcal/mol

C#Cc1cccc(CCc2ccccc2)c1 + chloromethane (CCl) → C#Cc1cccc(C)c1 + ClCCc1ccccc1; broken C-C in C#Cc1cccc(CCc2ccccc2)c1 104.5, C-Cl in chloromethane (CCl) 83.6; formed C-C in C#Cc1cccc(C)c1 103.5, C-Cl in ClCCc1ccccc1 85.5; ΔH 188.1 - 189.0 = -0.9 kcal/mol